Effects of one substituent (computed, gas phase, 298.15 K, from a machine-learned potential, ±2 kJ/mol):

**Bond dissociation enthalpy**

substituent	molecule	product	bond dissociation enthalpy (kJ/mol)
trifluoromethyl	Oc1ccc(C(F)(F)F)o1	Oc1c[c]c(C(F)(F)F)o1 + [H]	506
amino	Nc1ccc(O)o1	Nc1[c]cc(O)o1 + [H]	499
oxiranyl	Oc1ccc(C2CO2)o1	Oc1c[c]c(C2CO2)o1 + [H]	500
dimethylamino	CN(C)c1ccc(O)o1	CN(C)c1[c]cc(O)o1 + [H]	488
nitroamino	O=[N+]([O-])Nc1ccc(O)o1	O=[N+]([O-])Nc1[c]cc(O)o1 + [H]	505
methylthio	CSc1ccc(O)o1	CSc1[c]cc(O)o1 + [H]	501
H	2-hydroxyfuran (Oc1ccco1)	Oc1c[c]co1 + [H]	500
hydroxymethyl	OCc1ccc(O)o1	OCc1[c]cc(O)o1 + [H]	501
dimethylphosphoryl	CP(C)(=O)c1ccc(O)o1	CP(C)(=O)c1[c]cc(O)o1 + [H]	506
formyl	O=Cc1ccc(O)o1	O=Cc1[c]cc(O)o1 + [H]	502
ethyl	CCc1ccc(O)o1	CCc1[c]cc(O)o1 + [H]	500
4-nitrophenyl	O=[N+]([O-])c1ccc(-c2ccc(O)o2)cc1	O=[N+]([O-])c1ccc(-c2[c]cc(O)o2)cc1 + [H]	500

substituent	molecule	product	bond dissociation enthalpy (kJ/mol)
phosphono	COc1ccc(P(=O)(O)O)o1	COc1c[c]c(P(=O)(O)O)o1 + [H]	505
fluoro	COc1ccc(F)o1	COc1c[c]c(F)o1 + [H]	509
diazomethyl	COc1ccc(C=[N+]=[N-])o1	COc1c[c]c(C=[N+]=[N-])o1 + [H]	503
tert-butyl	COc1ccc(C(C)(C)C)o1	COc1c[c]c(C(C)(C)C)o1 + [H]	499
nitro	COc1ccc([N+](=O)[O-])o1	COc1c[c]c([N+](=O)[O-])o1 + [H]	509
silyl	COc1ccc([SiH3])o1	COc1c[c]c([SiH3])o1 + [H]	498
methoxycarbonyl	COC(=O)c1ccc(OC)o1	COC(=O)c1[c]cc(OC)o1 + [H]	504
aminomethyl	COc1ccc(CN)o1	COc1c[c]c(CN)o1 + [H]	500
cyano	COc1ccc(C#N)o1	COc1c[c]c(C#N)o1 + [H]	505
H	2-methoxyfuran (COc1ccco1)	COc1c[c]co1 + [H]	500
acetyl	COc1ccc(C(C)=O)o1	COc1c[c]c(C(C)=O)o1 + [H]	504
chloro	COc1ccc(Cl)o1	COc1c[c]c(Cl)o1 + [H]	506

**Loss of hydrogen from the alcohol**

substituent	molecule	product	reaction enthalpy (kJ/mol)
nitro	COC(=O)COC(=O)C(O)[N+](=O)[O-]	COC(=O)COC(=O)C(=O)[N+](=O)[O-] + [H][H]	126
chloro	COC(=O)COC(=O)C(O)Cl	COC(=O)COC(=O)C(=O)Cl + [H][H]	85
cyano	COC(=O)COC(=O)C(O)C#N	COC(=O)COC(=O)C(=O)C#N + [H][H]	114
acetyl	COC(=O)COC(=O)C(O)C(C)=O	COC(=O)COC(=O)C(=O)C(C)=O + [H][H]	123
vinyl	C=CC(O)C(=O)OCC(=O)OC	C=CC(=O)C(=O)OCC(=O)OC + [H][H]	84
H	COC(=O)COC(=O)CO	COC(=O)COC(=O)C=O + [H][H]	110
fluoro	COC(=O)COC(=O)C(O)F	COC(=O)COC(=O)C(=O)F + [H][H]	70
carbamoyl	COC(=O)COC(=O)C(O)C(N)=O	COC(=O)COC(=O)C(=O)C(N)=O + [H][H]	122
trifluoromethyl	COC(=O)COC(=O)C(O)C(F)(F)F	COC(=O)COC(=O)C(=O)C(F)(F)F + [H][H]	130
ethyl	CCC(O)C(=O)OCC(=O)OC	CCC(=O)C(=O)OCC(=O)OC + [H][H]	92
isopropyl	COC(=O)COC(=O)C(O)C(C)C	COC(=O)COC(=O)C(=O)C(C)C + [H][H]	93
aminomethyl	COC(=O)COC(=O)C(O)CN	COC(=O)COC(=O)C(=O)CN + [H][H]	98